# Calculated conformers (gas phase, atoms numbered as in the SMILES, hydrogens last, ±0.4 kJ/mol)

## O=C(O)/C=C\C(=O)OCCO

conformer	shape	energy above the lowest (kJ/mol)
1	O1-C2-O3-H12 0°; O1-C2-C4-C5 8°; C4-C5-C6-O7 -110°; C5-C6-O8-C9 -179°; C6-O8-C9-C10 78°; hydrogen bond O11-H···O1 2.00 Å	0.00
2	O1-C2-O3-H12 0°; O1-C2-C4-C5 3°; C4-C5-C6-O7 -105°; C5-C6-O8-C9 179°; C6-O8-C9-C10 113°; hydrogen bond O11-H···O1 1.94 Å	4.14
3	O1-C2-O3-H12 180°; O1-C2-C4-C5 179°; C4-C5-C6-O7 1°; C5-C6-O8-C9 -180°; C6-O8-C9-C10 -178°; hydrogen bond O3-H···O7 1.65 Å	4.94
4	O1-C2-O3-H12 -179°; O1-C2-C4-C5 177°; C4-C5-C6-O7 3°; C5-C6-O8-C9 -179°; C6-O8-C9-C10 179°; hydrogen bond O3-H···O7 1.64 Å	8.90

## O=C(O)N(Cc1ccccc1)[N+](=O)[O-]

conformer	shape	energy above the lowest (kJ/mol)
1	O1-C2-O3-H15 -178°; O1-C2-N4-C5 4°; C2-N4-C5-C6 95°; N4-C5-C6-C7 -73°; C2-N4-N12-O13 5°; hydrogen bond O3-H···O13 1.63 Å	0.00
2	O1-C2-O3-H15 -2°; O1-C2-N4-C5 -7°; C2-N4-C5-C6 98°; N4-C5-C6-C7 101°; C2-N4-N12-O13 165°	19.85
3	O1-C2-O3-H15 0°; O1-C2-N4-C5 14°; C2-N4-C5-C6 78°; N4-C5-C6-C7 -91°; C2-N4-N12-O13 25°	21.21
4	O1-C2-O3-H15 -2°; O1-C2-N4-C5 158°; C2-N4-C5-C6 119°; N4-C5-C6-C7 111°; C2-N4-N12-O13 -30°	25.59

## C=C([C@@H]1C[C@@H](C(=O)O)[C@@H]1Oc1cnno1)C(C)(C)C

conformer	shape	energy above the lowest (kJ/mol)
1	C1-C2-C3-C4 41°; C4-C5-C6-O7 83°; C5-C6-O8-H26 177°; C5-C9-O10-C11 178°; C9-O10-C11-C12 172°	0.00
2	C1-C2-C3-C4 42°; C4-C5-C6-O7 9°; C5-C6-O8-H26 -177°; C5-C9-O10-C11 178°; C9-O10-C11-C12 174°	1.10
3	C1-C2-C3-C4 13°; C4-C5-C6-O7 93°; C5-C6-O8-H26 178°; C5-C9-O10-C11 80°; C9-O10-C11-C12 2°	1.89
4	C1-C2-C3-C4 12°; C4-C5-C6-O7 78°; C5-C6-O8-H26 178°; C5-C9-O10-C11 77°; C9-O10-C11-C12 178°	2.57

## C=C([C@@H]1C[C@@H](C(=O)O)[C@H]1Oc1cnno1)C(C)(C)C

conformer	shape	energy above the lowest (kJ/mol)
1	C1-C2-C3-C4 -10°; C4-C5-C6-O7 6°; C5-C6-O8-H26 -178°; C5-C9-O10-C11 -79°; C9-O10-C11-C12 179°	0.00
2	C1-C2-C3-C4 60°; C4-C5-C6-O7 16°; C5-C6-O8-H26 -177°; C5-C9-O10-C11 -175°; C9-O10-C11-C12 1°	0.62
3	C1-C2-C3-C4 54°; C4-C5-C6-O7 8°; C5-C6-O8-H26 -177°; C5-C9-O10-C11 -83°; C9-O10-C11-C12 0°	2.45
4	C1-C2-C3-C4 58°; C4-C5-C6-O7 -148°; C5-C6-O8-H26 177°; C5-C9-O10-C11 -173°; C9-O10-C11-C12 2°	6.69
5	C1-C2-C3-C4 -10°; C4-C5-C6-O7 -163°; C5-C6-O8-H26 177°; C5-C9-O10-C11 -83°; C9-O10-C11-C12 5°	8.15

## C=C([C@@H]1C[C@H](C(=O)O)[C@@H]1Oc1cnno1)C(C)(C)C

conformer	shape	energy above the lowest (kJ/mol)
1	C1-C2-C3-C4 41°; C4-C5-C6-O7 4°; C5-C6-O8-H26 178°; C5-C9-O10-C11 177°; C9-O10-C11-C12 175°	0.00
2	C1-C2-C3-C4 13°; C4-C5-C6-O7 -34°; C5-C6-O8-H26 176°; C5-C9-O10-C11 82°; C9-O10-C11-C12 -180°	5.41
3	C1-C2-C3-C4 10°; C4-C5-C6-O7 -25°; C5-C6-O8-H26 177°; C5-C9-O10-C11 88°; C9-O10-C11-C12 -2°	7.20
4	C1-C2-C3-C4 0°; C4-C5-C6-O7 -24°; C5-C6-O8-H26 177°; C5-C9-O10-C11 89°; C9-O10-C11-C12 -3°	8.36

## C=C(OC)[C@@H]1CC[C@@H]1S(C)(=O)=O

conformer	shape	energy above the lowest (kJ/mol)
1	C1-C2-O3-C4 -1°; C1-C2-C5-C6 6°; C7-C8-S9-C10 -170°	0.00
2	C1-C2-O3-C4 10°; C1-C2-C5-C6 -2°; C7-C8-S9-C10 -179°	1.75
3	C1-C2-O3-C4 -11°; C1-C2-C5-C6 -150°; C7-C8-S9-C10 -172°	3.42
4	C1-C2-O3-C4 -12°; C1-C2-C5-C6 -154°; C7-C8-S9-C10 70°	6.89
5	C1-C2-O3-C4 1°; C1-C2-C5-C6 -143°; C7-C8-S9-C10 -166°	9.35